**Geometry and vibrations, calculated (gas phase, Å, at the energy minimum)**

**O=C(O[C@H]1Cc2scnc2CCS1)[C@@H]1CCC[C@H](CCO)N1, C15H22N2O3S2**

44
O=C(O[C@H]1Cc2scnc2CCS1)[C@@H]1CCC[C@H](CCO)N1
O 1.8349 0.5380 -2.3646
C 1.3997 0.0147 -1.3744
O 0.0837 -0.1517 -1.1253
C -0.8172 0.5309 -2.0188
C -2.1493 -0.1760 -1.8123
C -3.3117 0.5013 -2.4669
S -4.1188 -0.2070 -3.8100
C -5.1991 1.1245 -3.8468
N -4.9855 2.0323 -2.9419
C -3.9111 1.6905 -2.1505
C -3.5158 2.6598 -1.0775
C -2.1344 2.4495 -0.4659
S -0.8198 2.3078 -1.7017
C 2.2444 -0.5821 -0.2733
C 2.5688 -2.0471 -0.5818
C 3.4113 -2.6320 0.5468
C 2.7285 -2.4316 1.8961
C 2.3801 -0.9636 2.1280
C 1.6308 -0.7464 3.4350
C 1.3529 0.7167 3.7513
O 0.4051 1.3046 2.8802
N 1.5941 -0.4010 1.0208
H -0.4507 0.4222 -3.0373
H -2.0423 -1.1936 -2.1894
H -2.3252 -0.2667 -0.7410
H -5.9898 1.1815 -4.5781
H -3.5594 3.6541 -1.5238
H -4.2680 2.6452 -0.2839
H -1.8671 3.3175 0.1344
H -2.0914 1.5934 0.2045
H 3.1741 -0.0100 -0.2661
H 3.0897 -2.1164 -1.5375
H 1.6301 -2.6020 -0.6726
H 4.3854 -2.1346 0.5586
H 3.5986 -3.6906 0.3669
H 3.3683 -2.7905 2.7047
H 1.8038 -3.0175 1.9326
H 3.3129 -0.3876 2.1636
H 0.6814 -1.2903 3.4034
H 2.2208 -1.1782 4.2475
H 0.9435 0.8046 4.7566
H 2.2958 1.2764 3.7301
H 0.7275 1.1157 1.9872
H 0.6904 -0.8647 0.9932

Frequencies (harmonic, cm-1): 8, 13, 35, 51, 63, 69, 77, 117, 127, 158, 160, 192, 209, 221, 256, 267, 283, 309, 312, 318, 347, 373, 416, 442, 463, 467, 481, 498, 525, 541, 565, 570, 641, 653, 668, 678, 705, 721, 751, 777, 808, 819, 820, 851, 871, 881, 898, 905, 909, 921, 956, 967, 976, 977, 1010, 1014, 1016, 1046, 1071, 1096, 1103, 1124, 1134, 1140, 1148, 1162, 1177, 1195, 1209, 1222, 1244, 1249, 1258, 1260, 1284, 1298, 1308, 1318, 1319, 1328, 1333, 1339, 1344, 1372, 1378, 1381, 1382, 1395, 1399, 1410, 1413, 1459, 1462, 1468, 1478, 1478, 1481, 1491, 1500, 1502, 1506, 1518, 1591, 1804, 2988, 2998, 3013, 3022, 3022, 3028, 3031, 3058, 3064, 3069, 3075, 3076, 3083, 3085, 3091, 3091, 3096, 3114, 3125, 3230, 3479, 3667
Zero-point energy: 964 kJ/mol
Entropy at 298.15 K (vibrations below 60 cm^-1 counted as 60): 629.8 J/(mol K)
Rotational constants (GHz): 0.445, 0.121, 0.109

**O=C(O[C@H]1N[C@H](Cl)Cc2nccc(CO)c21)c1cc(F)ccn1, C15H13ClFN3O3**

36
O=C(O[C@H]1N[C@H](Cl)Cc2nccc(CO)c21)c1cc(F)ccn1
O -0.3870 -1.9499 1.9225
C -0.3784 -1.6753 0.7464
O 0.0352 -0.5186 0.2352
C 0.3777 0.5067 1.2018
N 1.5632 0.0991 1.9078
C 2.3559 1.1309 2.4586
Cl 1.4387 2.1283 3.7239
C 2.8553 2.0623 1.3836
C 1.7450 2.4974 0.4740
N 1.9740 3.6034 -0.2380
C 1.0068 4.0202 -1.0542
C -0.2155 3.3778 -1.1785
C -0.4630 2.2272 -0.4403
C -1.7966 1.5342 -0.6105
O -1.8483 0.7435 -1.7785
C 0.5573 1.7680 0.4001
C -0.8491 -2.6167 -0.3191
C -1.0575 -3.9453 0.0274
C -1.4995 -4.7815 -0.9789
F -1.7125 -6.0689 -0.7143
C -1.7281 -4.3032 -2.2548
C -1.4981 -2.9502 -2.4768
N -1.0616 -2.1124 -1.5365
H -0.4789 0.5881 1.8767
H 1.3192 -0.6056 2.5899
H 3.1659 0.6924 3.0297
H 3.3285 2.9400 1.8153
H 3.6061 1.5233 0.8007
H 1.2193 4.9149 -1.6250
H -0.9717 3.7654 -1.8471
H -2.0527 0.9530 0.2783
H -2.5631 2.2990 -0.7286
H -1.3511 -0.0753 -1.6330
H -0.8836 -4.2942 1.0334
H -2.0765 -4.9577 -3.0385
H -1.6751 -2.5202 -3.4528

Frequencies (harmonic, cm-1): 26, 37, 45, 65, 73, 90, 106, 148, 160, 176, 176, 207, 244, 254, 284, 296, 333, 362, 388, 412, 436, 447, 476, 492, 506, 516, 533, 535, 564, 580, 610, 615, 649, 700, 724, 740, 776, 789, 804, 828, 861, 863, 871, 903, 916, 946, 952, 970, 982, 992, 993, 1001, 1018, 1041, 1067, 1087, 1097, 1123, 1128, 1182, 1203, 1225, 1232, 1259, 1269, 1278, 1285, 1288, 1299, 1317, 1327, 1334, 1385, 1388, 1398, 1428, 1443, 1462, 1467, 1471, 1510, 1516, 1519, 1527, 1621, 1636, 1643, 1646, 1775, 3032, 3038, 3048, 3094, 3134, 3147, 3174, 3194, 3197, 3228, 3234, 3555, 3666
Zero-point energy: 712 kJ/mol
Entropy at 298.15 K (vibrations below 60 cm^-1 counted as 60): 593.7 J/(mol K)
Rotational constants (GHz): 0.439, 0.142, 0.116

**O=C(O[C@H]1N[C@H](Cl)N(C(F)F)c2nncnc21)c1cccnc1, C12H9ClF2N6O2**

32
O=C(O[C@H]1N[C@H](Cl)N(C(F)F)c2nncnc21)c1cccnc1
O 0.8258 -0.2975 -2.6283
C 1.3393 -0.0441 -1.5728
O 0.7721 -0.3142 -0.3651
C -0.5582 -0.8010 -0.3877
N -0.6192 -1.8936 0.5601
C -1.9318 -2.2873 0.9221
Cl -2.9027 -2.8604 -0.5570
N -2.6130 -1.2217 1.5738
C -3.6636 -1.5013 2.4895
F -3.2601 -2.4896 3.3182
F -4.7724 -1.9585 1.8671
C -2.4862 0.0455 1.0328
N -3.2926 1.0045 1.4545
N -3.1389 2.2307 0.9498
C -2.1965 2.4203 0.0423
N -1.3437 1.4948 -0.4292
C -1.4869 0.2921 0.0716
C 2.6714 0.5810 -1.4071
C 3.1992 0.9216 -0.1652
C 4.4536 1.5105 -0.1284
C 5.1227 1.7303 -1.3270
N 4.6286 1.4093 -2.5267
C 3.4216 0.8466 -2.5527
H -0.8087 -1.0931 -1.4095
H -0.1028 -2.6892 0.2099
H -1.9037 -3.1538 1.5683
H -3.9146 -0.6095 3.0507
H -2.1085 3.4222 -0.3489
H 2.6392 0.7316 0.7376
H 4.9088 1.7970 0.8078
H 6.1037 2.1876 -1.3280
H 3.0178 0.5893 -3.5226

Frequencies (harmonic, cm-1): 10, 20, 24, 34, 48, 71, 89, 112, 116, 160, 171, 201, 232, 279, 288, 323, 356, 377, 393, 407, 431, 446, 480, 505, 517, 544, 572, 588, 626, 645, 652, 694, 709, 714, 743, 746, 800, 812, 839, 851, 892, 934, 954, 966, 995, 1004, 1016, 1039, 1051, 1071, 1086, 1094, 1109, 1127, 1146, 1154, 1187, 1195, 1221, 1247, 1266, 1273, 1289, 1297, 1300, 1346, 1360, 1379, 1385, 1420, 1428, 1459, 1466, 1500, 1510, 1513, 1595, 1612, 1622, 1641, 1800, 3067, 3179, 3185, 3189, 3197, 3208, 3224, 3224, 3555
Zero-point energy: 584 kJ/mol
Entropy at 298.15 K (vibrations below 60 cm^-1 counted as 60): 597.0 J/(mol K)
Rotational constants (GHz): 0.511, 0.123, 0.115

**O=C(O[C@H]1N[C@@H](F)CCS1)c1ccccc1, C11H12FNO2S**

28
O=C(O[C@H]1N[C@@H](F)CCS1)c1ccccc1
O -1.5247 -0.9840 -1.4783
C -0.9654 -0.0663 -0.9204
O -0.8500 0.0212 0.4140
C -1.4405 -1.0932 1.1439
N -0.7564 -2.3269 0.9369
C 0.5634 -2.4974 1.4190
F 1.4834 -1.6776 0.7245
C 0.7150 -2.1886 2.8926
C 0.2364 -0.7889 3.2320
S -1.5237 -0.6003 2.8626
C -0.3422 1.0823 -1.6232
C 0.3151 2.0986 -0.9313
C 0.8805 3.1545 -1.6350
C 0.7891 3.1967 -3.0225
C 0.1331 2.1807 -3.7119
C -0.4317 1.1229 -3.0136
H -2.4622 -1.2071 0.7912
H -0.8616 -2.6221 -0.0239
H 0.8703 -3.5176 1.1986
H 1.7701 -2.2925 3.1452
H 0.1462 -2.9258 3.4590
H 0.3373 -0.5872 4.2964
H 0.8011 -0.0377 2.6826
H 0.3789 2.0559 0.1453
H 1.3912 3.9435 -1.1021
H 1.2292 4.0205 -3.5667
H 0.0634 2.2144 -4.7896
H -0.9454 0.3219 -3.5253

Frequencies (harmonic, cm-1): 29, 32, 60, 89, 114, 148, 189, 220, 231, 279, 358, 365, 394, 410, 433, 451, 492, 524, 606, 624, 666, 695, 697, 713, 726, 735, 787, 822, 864, 867, 886, 896, 913, 959, 999, 1001, 1014, 1016, 1018, 1042, 1046, 1096, 1100, 1128, 1175, 1185, 1194, 1207, 1238, 1298, 1316, 1327, 1336, 1350, 1367, 1378, 1396, 1448, 1471, 1478, 1486, 1530, 1530, 1633, 1652, 1757, 3059, 3073, 3103, 3113, 3119, 3131, 3185, 3196, 3205, 3214, 3221, 3559
Zero-point energy: 578 kJ/mol
Entropy at 298.15 K (vibrations below 60 cm^-1 counted as 60): 493.5 J/(mol K)
Rotational constants (GHz): 1.006, 0.268, 0.262

**O=C(OC1NCCCN1)[C@H]1CCN[C@H]2NCOC[C@H]21, C12H22N4O3**

41
O=C(OC1NCCCN1)[C@H]1CCN[C@H]2NCOC[C@H]21
O 1.2064 0.6127 1.5880
C 0.6384 0.6206 0.5229
O -0.6713 0.8837 0.3822
C -1.4013 1.0929 1.5902
N -2.7822 0.9683 1.2328
C -3.6339 1.2309 2.3944
C -3.3242 2.5737 3.0461
C -1.8363 2.6564 3.3425
N -1.0762 2.4029 2.1135
C 1.2770 0.3248 -0.8120
C 2.7846 0.1531 -0.6921
C 3.3666 -0.1847 -2.0600
N 2.7668 -1.3561 -2.6876
C 1.3208 -1.2404 -2.8020
N 0.7803 -2.4684 -3.3753
C 0.6571 -3.5318 -2.4161
O -0.0811 -3.1945 -1.2532
C 0.5432 -2.1163 -0.5790
C 0.6056 -0.8878 -1.4805
H -1.1475 0.2903 2.2939
H -2.9690 1.6658 0.5191
H -4.6728 1.1691 2.0765
H -3.4669 0.4245 3.1131
H -3.6017 3.3820 2.3667
H -3.8969 2.6937 3.9668
H -1.5886 1.9282 4.1292
H -1.5650 3.6437 3.7108
H -0.0860 2.4126 2.3311
H 1.0694 1.1925 -1.4481
H 3.2327 1.0663 -0.2984
H 3.0156 -0.6404 0.0204
H 4.4410 -0.3479 -1.9901
H 3.2158 0.6616 -2.7374
H 3.0121 -2.1873 -2.1645
H 1.1337 -0.4342 -3.5172
H -0.1283 -2.2750 -3.7743
H 0.1378 -4.3676 -2.8744
H 1.6593 -3.8585 -2.1165
H -0.0546 -1.9170 0.3095
H 1.5460 -2.4200 -0.2506
H -0.4265 -0.6226 -1.7204

Frequencies (harmonic, cm-1): 18, 32, 60, 84, 98, 133, 143, 171, 201, 218, 248, 277, 303, 326, 352, 357, 376, 408, 445, 476, 477, 493, 504, 559, 573, 601, 627, 661, 721, 747, 760, 811, 836, 856, 866, 874, 903, 910, 918, 928, 949, 955, 984, 1005, 1007, 1009, 1030, 1043, 1076, 1080, 1107, 1116, 1122, 1138, 1158, 1160, 1172, 1180, 1190, 1206, 1220, 1225, 1237, 1261, 1282, 1287, 1309, 1313, 1316, 1334, 1343, 1352, 1357, 1372, 1377, 1383, 1387, 1390, 1399, 1412, 1413, 1418, 1431, 1481, 1485, 1494, 1497, 1497, 1498, 1503, 1509, 1509, 1516, 1520, 1779, 2953, 2985, 2998, 3004, 3019, 3020, 3027, 3036, 3042, 3051, 3056, 3093, 3093, 3095, 3098, 3100, 3107, 3139, 3493, 3512, 3526, 3544
Zero-point energy: 952 kJ/mol
Entropy at 298.15 K (vibrations below 60 cm^-1 counted as 60): 542.4 J/(mol K)
Rotational constants (GHz): 0.808, 0.192, 0.167